Computed electron affinities of radicals (gas phase, 298.15 K, ±1.8 kJ/mol)

radical	anion	electron affinity (kJ/mol)
[NH]CCOCS	[NH-]CCOCS	103.2
NCCOC[S]	NCCOC[S-]	228.6
[NH]C(=O)CSCBr	[NH-]C(=O)CSCBr	326.5
NC(=O)[CH]SCBr	NC(=O)[CH-]SCBr	214.9
CSc1ccccc1[O]	CSc1ccccc1[O-]	229.0
COC=N[O]	COC=N[O-]	153.7
N#C[CH]C(=N)OCC=O	N#C[CH-]C(=N)OCC=O	268.4
N#CCC(=N)O[CH]C=O	N#CCC(=N)O[CH-]C=O	245.9
[O]C1C=C(C2CC2)C1	[O-]C1C=C(C2CC2)C1	191.4
OOCC=C[S]	OOCC=C[S-]	261.8